## Conformers (calculated, isolated molecules, atoms numbered as in the SMILES, hydrogens last, ±0.004 eV)

### C[Si](C)(C)[C@@H]1C=C1CC#N

| conformer | shape | relative energy (eV) |
| --- | --- | --- |
| 1 | C1-Si2-C5-C6 28°; C6-C7-C8-C9 -129° | 0.000 |
| 2 | C1-Si2-C5-C6 150°; C6-C7-C8-C9 0° | 0.018 |
| 3 | C1-Si2-C5-C6 -92°; C6-C7-C8-C9 124° | 0.044 |
| 4 | C1-Si2-C5-C6 160°; C6-C7-C8-C9 172° | 0.063 |

### CSc1ccc(CCn2ccc(O)c2)cc1

| conformer | shape | relative energy (eV) |
| --- | --- | --- |
| 1 | C1-S2-C3-C4 178°; C5-C6-C7-C8 95°; C6-C7-C8-N9 62°; C7-C8-N9-C10 -100°; C11-C12-O13-H28 -4° | 0.000 |
| 2 | C1-S2-C3-C4 5°; C5-C6-C7-C8 -82°; C6-C7-C8-N9 60°; C7-C8-N9-C10 73°; C11-C12-O13-H28 10° | 0.025 |
| 3 | C1-S2-C3-C4 -2°; C5-C6-C7-C8 93°; C6-C7-C8-N9 60°; C7-C8-N9-C10 75°; C11-C12-O13-H28 -174° | 0.029 |
| 4 | C1-S2-C3-C4 56°; C5-C6-C7-C8 83°; C6-C7-C8-N9 -61°; C7-C8-N9-C10 99°; C11-C12-O13-H28 0° | 0.038 |
| 5 | C1-S2-C3-C4 0°; C5-C6-C7-C8 85°; C6-C7-C8-N9 -180°; C7-C8-N9-C10 -95°; C11-C12-O13-H28 -1° | 0.068 |

### CC(C)[C@@H]1C(=O)NC(=O)[C@H]1OC(F)(F)F

| conformer | shape | relative energy (eV) |
| --- | --- | --- |
| 1 | C1-C2-C4-C5 -171°; C8-C10-O11-C12 -102°; C10-O11-C12-F13 57° | 0.000 |
| 2 | C1-C2-C4-C5 50°; C8-C10-O11-C12 -150°; C10-O11-C12-F13 -178° | 0.016 |
| 3 | C1-C2-C4-C5 169°; C8-C10-O11-C12 73°; C10-O11-C12-F13 85° | 0.093 |